**Enthalpies of homolysis (calculated, gas phase, 298.15 K, ±0.5 kcal/mol)**

CC(=O)CC=C=Cc1ccncc1

bond	radicals formed	enthalpy of homolysis (kcal/mol)
C-H	CC(=O)CC=C=Cc1[c]cncc1 + [H] (hydrogen atom)	113.3
C-H	CC(=O)CC=C=Cc1c[c]ncc1 + [H] (hydrogen atom)	107.6
C-H	[CH2]C(=O)CC=C=Cc1ccncc1 + [H] (hydrogen atom)	96.4
C-C	[CH]=C=CCC(C)=O + [c]1ccncc1	95.2
C-H	CC(=O)CC=C=[C]c1ccncc1 + [H] (hydrogen atom)	87.8
C-C	[CH3] (methyl radical) + O=[C]CC=C=Cc1ccncc1	84.8
C-H	CC(=O)C[C]=C=Cc1ccncc1 + [H] (hydrogen atom)	83.2
C-H	CC(=O)[CH]C=C=Cc1ccncc1 + [H] (hydrogen atom)	81.9
C-C	C[C]=O (acetyl radical) + [CH2]C=C=Cc1ccncc1	70.8
C-C	[CH2]C(C)=O + [CH]=C=Cc1ccncc1	68.5

COCSCCN

bond	radicals formed	enthalpy of homolysis (kcal/mol)
N-H	COCSCC[NH] + [H] (hydrogen atom)	100.5
C-H	[CH2]OCSCCN + [H] (hydrogen atom)	97.3
C-H	COCS[CH]CN + [H] (hydrogen atom)	94.2
C-H	CO[CH]SCCN + [H] (hydrogen atom)	92.9
C-H	COCSC[CH]N + [H] (hydrogen atom)	89.6
C-N	[CH2]CSCOC + [NH2] (amino radical)	85.3
C-O	[CH3] (methyl radical) + NCCSC[O]	81.9
C-O	C[O] (methoxy radical) + [CH2]SCCN	79.5
C-C	[CH2]SCOC + [CH2]N	76.4
C-S	COC[S] + [CH2]CN	75.3
C-S	[CH2]OC + NCC[S]	71.6

CCN1CCC(OC)CC1

bond	radicals formed	enthalpy of homolysis (kcal/mol)
C-H	CCN1C[CH]C(OC)CC1 + [H] (hydrogen atom)	101.0
C-H	[CH2]CN1CCC(OC)CC1 + [H] (hydrogen atom)	101.0
C-H	[CH2]OC1CCN(CC)CC1 + [H] (hydrogen atom)	95.4
C-H	CCN1CC[C](OC)CC1 + [H] (hydrogen atom)	95.2
C-H	C[CH]N1CCC(OC)CC1 + [H] (hydrogen atom)	92.1
C-H	CCN1[CH]CC(OC)CC1 + [H] (hydrogen atom)	91.9
C-O	CCN1CC[CH]CC1 + C[O] (methoxy radical)	86.7
C-O	CCN1CCC([O])CC1 + [CH3] (methyl radical)	83.6
C-C	[CH3] (methyl radical) + [CH2]N1CCC(OC)CC1	81.4
C-N	[CH2]C (ethyl radical) + COC1CC[N]CC1	80.3

C=CC=CC

bond	radicals formed	enthalpy of homolysis (kcal/mol)
C-C	[CH]=C (vinyl radical) + [CH]=CC	116.1
C-H	[CH]=CC=CC + [H] (hydrogen atom)	111.7
C-H	C=CC=[C]C + [H] (hydrogen atom)	108.8
C-H	C=C[C]=CC + [H] (hydrogen atom)	102.5
C-C	[CH]=CC=C + [CH3] (methyl radical)	102.5
C-H	C=[C]C=CC + [H] (hydrogen atom)	101.2
C-H	[CH2]C=CC=C + [H] (hydrogen atom)	82.1

C=CNC(NO)Sc1cc(NC(=O)C(N)C#N)c(C)nn1

bond	radicals formed	enthalpy of homolysis (kcal/mol)
C-H	C=CNC(NO)Sc1[c]c(NC(=O)C(N)C#N)c(C)nn1 + [H] (hydrogen atom)	113.1
C-H	[CH]=CNC(NO)Sc1cc(NC(=O)C(N)C#N)c(C)nn1 + [H] (hydrogen atom)	112.9
C-N	C=CNC(NO)Sc1c[c]c(C)nn1 + N#CC(N)C([NH])=O	111.6
C-H	C=[C]NC(NO)Sc1cc(NC(=O)C(N)C#N)c(C)nn1 + [H] (hydrogen atom)	107.3
N-H	C=CNC(NO)Sc1cc(NC(=O)C([NH])C#N)c(C)nn1 + [H] (hydrogen atom)	102.6
C-C	C=CNC(NO)Sc1cc(NC(=O)C(N)C#N)[c]nn1 + [CH3] (methyl radical)	101.9
N-H	C=CNC(NO)Sc1cc([N]C(=O)C(N)C#N)c(C)nn1 + [H] (hydrogen atom)	101.5
C-N	[CH]=C (vinyl radical) + Cc1nnc(SC([NH])NO)cc1NC(=O)C(N)C#N	101.1
C-C	C=CNC(NO)Sc1cc(NC(=O)[CH]N)c(C)nn1 + [C]#N	95.0
C-H	[CH2]c1nnc(SC(NO)NC=C)cc1NC(=O)C(N)C#N + [H] (hydrogen atom)	91.9
C-N	C=CNC(NO)Sc1cc([NH])c(C)nn1 + N#CC(N)[C]=O	89.0
C-H	C=CN[C](NO)Sc1cc(NC(=O)C(N)C#N)c(C)nn1 + [H] (hydrogen atom)	88.2
N-H	C=C[N]C(NO)Sc1cc(NC(=O)C(N)C#N)c(C)nn1 + [H] (hydrogen atom)	87.2
C-S	C=CNC([S])NO + Cc1nn[c]cc1NC(=O)C(N)C#N	85.3
N-H	C=CNC([N]O)Sc1cc(NC(=O)C(N)C#N)c(C)nn1 + [H] (hydrogen atom)	84.7
C-N	C=CNC(NO)Sc1cc(NC(=O)[CH]C#N)c(C)nn1 + [NH2] (amino radical)	74.6
O-H	C=CNC(N[O])Sc1cc(NC(=O)C(N)C#N)c(C)nn1 + [H] (hydrogen atom)	74.3
C-H	C=CNC(NO)Sc1cc(NC(=O)[C](N)C#N)c(C)nn1 + [H] (hydrogen atom)	71.6
C-C	C=CNC(NO)Sc1cc(N[C]=O)c(C)nn1 + N#C[CH]N	69.3
C-N	C=C[NH] + Cc1nnc(S[CH]NO)cc1NC(=O)C(N)C#N	67.7
C-S	C=CN[CH]NO + Cc1nnc([S])cc1NC(=O)C(N)C#N	65.9
N-O	C=CNC([NH])Sc1cc(NC(=O)C(N)C#N)c(C)nn1 + [OH] (hydroxyl radical)	60.0
C-N	C=CN[CH]Sc1cc(NC(=O)C(N)C#N)c(C)nn1 + [NH]O	59.3

CC(=O)c1cc2cccc(C3CC3)c2[nH]1

bond	radicals formed	enthalpy of homolysis (kcal/mol)
C-H	CC(=O)c1[c]c2cccc(C3CC3)c2[nH]1 + [H] (hydrogen atom)	119.5
C-C	CC(=O)c1cc2ccc[c]c2[nH]1 + [CH]1CC1	114.5
C-H	CC(=O)c1cc2[c]ccc(C3CC3)c2[nH]1 + [H] (hydrogen atom)	113.4
C-H	CC(=O)c1cc2cc[c]c(C3CC3)c2[nH]1 + [H] (hydrogen atom)	113.2
C-H	CC(=O)c1cc2c[c]cc(C3CC3)c2[nH]1 + [H] (hydrogen atom)	113.0
C-H	CC(=O)c1cc2cccc(C3[CH]C3)c2[nH]1 + [H] (hydrogen atom)	109.1
C-C	C[C]=O (acetyl radical) + [c]1cc2cccc(C3CC3)c2[nH]1	109.1
C-H	[CH2]C(=O)c1cc2cccc(C3CC3)c2[nH]1 + [H] (hydrogen atom)	96.1
C-H	CC(=O)c1cc2cccc([C]3CC3)c2[nH]1 + [H] (hydrogen atom)	95.8
N-H	CC(=O)C1=Cc2cccc(C3CC3)c2[N]1 + [H] (hydrogen atom)	93.6
C-C	[CH3] (methyl radical) + O=[C]c1cc2cccc(C3CC3)c2[nH]1	87.7